Computed heats of reaction (isolated molecules, 298.15 K, from a machine-learned potential, ±0.6 kcal/mol):

reaction: heat of reaction (kcal/mol), Gibbs energy of reaction (kcal/mol)
- C1=CCC(Cc2ccccn2)CC1 = C=CCc1ccccn1 (2-allylpyridine) + C=CC=C (1,3-butadiene): 40.7, 25.7
- C=C (ethylene) + CCc1ccccn1 (2-ethylpyridine) = C=CCc1ccccn1 (2-allylpyridine) + C (methane): -4.6, -3.8
- COC(=O)c1nc([N+](=O)[O-])co1 + O (water) = COC(=O)c1ncco1 + O[N+](=O)[O-] (nitric acid): 23.4, 22.1
- CO (methanol) + O=C(O)c1ncco1 = COC(=O)c1ncco1 + O (water): -4.3, -3.4
- CP(C)C(N)C(=O)NCCl + Cl (hydrogen chloride) = CNC(=O)C(N)P(C)C + ClCl (chlorine): 30.5, 29.1
- CNC(C)=O (N-methylacetamide) + CP(C)CN = CNC(=O)C(N)P(C)C + C (methane): -8.7, -4.8
- CC(C)CC(=N)OCP(C)C = CP(C)COC(=N)CC1CC1 + [H][H] (hydrogen): 38.0, 30.0
- CC(=N)OCP(C)C + CC1CC1 (methylcyclopropane) = CP(C)COC(=N)CC1CC1 + C (methane): -2.4, 0.1
- C#CCC (ethylacetylene) + CO[SiH2]C#N = C#CCCO[SiH2]C#N + C (methane): -5.3, -2.9
- C#CC(Cl)CO[SiH2]C#N + Cl (hydrogen chloride) = C#CCCO[SiH2]C#N + ClCl (chlorine): 25.6, 24.6
- CN (methylamine) + NC(Cl)C(=O)O = CNC(=O)C(N)Cl + O (water): -9.0, -8.5
- CNC(=O)C(N)O + Cl (hydrogen chloride) = CNC(=O)C(N)Cl + O (water): 1.1, 0.1
- Cc1ccncc1S(=O)(=O)CCl + Cl (hydrogen chloride) = Cc1ccncc1S(C)(=O)=O + ClCl (chlorine): 22.8, 22.2
- Cc1cc(Cl)ncc1S(C)(=O)=O + Cl (hydrogen chloride) = Cc1ccncc1S(C)(=O)=O + ClCl (chlorine): 30.4, 29.9
- COC(=O)C1CCC(=O)C(CCO)C1 = C=CC1CC(C(=O)OC)CCC1=O + O (water): 10.6, -1.4
- C=CC1CC(C(=O)OC)CCC1(O)O = C=CC1CC(C(=O)OC)CCC1=O + O (water): 9.1, -3.2
- CCC=CCC(C)C = C=CC=CCC(C)C + [H][H] (hydrogen): 26.0, 17.6
- C=CC=CCC(C)CCl + Cl (hydrogen chloride) = C=CC=CCC(C)C + ClCl (chlorine): 28.8, 27.8
- NNCc1csc(Cl)c1 + Cl (hydrogen chloride) = NNCc1ccsc1 + ClCl (chlorine): 25.4, 25.0
- NNCc1cscc1[N+](=O)[O-] + O (water) = NNCc1ccsc1 + O[N+](=O)[O-] (nitric acid): 28.8, 27.0
- Nc1cccc(-c2ccccc2)c1 + 2 O (water) = O=[N+]([O-])c1cccc(-c2ccccc2)c1 + 3 [H][H] (hydrogen): 109.4, 106.3
- O=[N+]([O-])c1cccc(-c2cccc(Cl)c2)c1 + Cl (hydrogen chloride) = O=[N+]([O-])c1cccc(-c2ccccc2)c1 + ClCl (chlorine): 29.1, 28.4